Computed geometry (isolated molecules, Å, at the energy minimum)

CCC/C(=N/CC)OC, C7H15NO:

Rotational constants (GHz): 1.784, 1.001, 0.657

24
CCC/C(=N/CC)OC
C 2.7736 -0.5568 1.9194
C 1.8397 -0.3473 0.7364
C 0.4097 -0.1132 1.1941
C -0.5523 0.0961 0.0594
N -0.1696 0.0809 -1.1457
C -1.1740 0.2961 -2.1802
C -0.5210 0.2437 -3.5470
O -1.8701 0.3091 0.3552
C -2.2935 0.3078 1.7107
H 3.7976 -0.7200 1.5877
H 2.7724 0.3114 2.5798
H 2.4732 -1.4226 2.5110
H 2.1642 0.5024 0.1374
H 1.8629 -1.2088 0.0707
H 0.3735 0.7562 1.8571
H 0.0725 -0.9616 1.7966
H -1.9589 -0.4605 -2.1009
H -1.6634 1.2619 -2.0280
H 0.2514 1.0069 -3.6265
H -0.0510 -0.7256 -3.7063
H -1.2545 0.4083 -4.3359
H -1.8079 1.0955 2.2850
H -3.3619 0.4950 1.6830
H -2.1125 -0.6549 2.1869

CCC/C(=N\CC)OC, C7H15NO:

Rotational constants (GHz): 1.626, 1.157, 0.743

24
CCC/C(=N\CC)OC
C -0.7634 -3.1293 0.6448
C -0.0205 -1.9977 -0.0482
C -0.7981 -0.6830 0.0229
C -0.0902 0.4205 -0.7105
N 0.7376 1.2767 -0.2785
C 1.0690 1.2869 1.1363
C 0.2298 2.3198 1.8716
O -0.4225 0.3914 -2.0217
C 0.2385 1.3480 -2.8438
H -0.9430 -2.8924 1.6939
H -0.1985 -4.0592 0.6034
H -1.7310 -3.3027 0.1734
H 0.1521 -2.2471 -1.0958
H 0.9616 -1.8591 0.4083
H -1.7778 -0.8152 -0.4359
H -0.9559 -0.4004 1.0632
H 2.1226 1.5524 1.2191
H 0.9512 0.3065 1.6075
H 0.5345 2.3977 2.9148
H -0.8256 2.0490 1.8398
H 0.3401 3.2955 1.4018
H -0.1321 1.1716 -3.8481
H 0.0050 2.3593 -2.5187
H 1.3168 1.2108 -2.7996

CN(CCN)C(=O)CO, C5H12N2O2:

Rotational constants (GHz): 2.641, 1.077, 0.942

21
CN(CCN)C(=O)CO
C -1.3188 0.9798 0.6193
N -0.1236 0.1702 0.7443
C 1.1460 0.8710 0.6702
C 1.3752 1.5220 -0.6888
N 1.0889 0.5668 -1.7520
C -0.1350 -1.1532 0.4671
O 0.8836 -1.8253 0.3373
C -1.4840 -1.8442 0.3313
O -1.2902 -3.2104 0.1137
H -2.1848 0.4510 1.0046
H -1.1880 1.8836 1.2115
H -1.5041 1.2613 -0.4194
H 1.1735 1.6302 1.4529
H 1.9246 0.1399 0.8699
H 0.7060 2.3753 -0.8135
H 2.3985 1.9139 -0.6939
H 1.6244 -0.2821 -1.6188
H 1.3363 0.9484 -2.6538
H -2.0279 -1.3939 -0.5049
H -2.0728 -1.6862 1.2392
H -0.3276 -3.3182 0.0838

CS[C@H]1N[C@H]2[C@H](C(=O)c3ncco3)OC[C@]2(CCl)C[C@@H]1NO, C13H18ClN3O4S:

Rotational constants (GHz): 0.322, 0.179, 0.134

40
CS[C@H]1N[C@H]2[C@H](C(=O)c3ncco3)OC[C@]2(CCl)C[C@@H]1NO
C -1.5550 -1.3983 3.0314
S -2.1539 0.1721 2.3758
C -1.4744 0.1303 0.7000
N -0.0145 0.0823 0.7497
C 0.4852 0.1813 -0.6030
C 1.9955 0.3258 -0.8417
C 2.3866 1.7858 -1.0283
O 2.6242 2.2821 -2.1009
C 2.4193 2.6044 0.2109
N 2.0610 2.2366 1.4042
C 2.2535 3.3637 2.1843
C 2.7289 4.3559 1.3963
O 2.8369 3.8822 0.1279
O 2.2559 -0.3888 -2.0356
C 1.0175 -0.8471 -2.6007
C 0.1432 -1.0919 -1.3834
C 0.6661 -2.3180 -0.6352
Cl 0.2438 -3.8318 -1.4916
C -1.3694 -1.1002 -1.5376
C -2.0354 -1.0169 -0.1578
N -3.4657 -0.7739 -0.3264
O -4.0499 -2.0055 -0.7856
H -1.7506 -1.3724 4.1005
H -2.0822 -2.2441 2.5974
H -0.4856 -1.4866 2.8607
H -1.8371 1.0729 0.2605
H 0.3405 0.8383 1.3254
H -0.0080 1.0073 -1.1468
H 2.5691 -0.1000 -0.0139
H 2.0391 3.3752 3.2368
H 3.0225 5.3749 1.5601
H 0.5881 -0.0797 -3.2511
H 1.2356 -1.7398 -3.1806
H 0.2527 -2.3922 0.3626
H 1.7499 -2.2975 -0.5735
H -1.7251 -1.9936 -2.0479
H -1.6779 -0.2288 -2.1213
H -1.8755 -1.9638 0.3684
H -3.8604 -0.6590 0.6032
H -4.4948 -1.7412 -1.5931

CS[C@H]1N[C@H]2[C@@H](C(=O)c3ncco3)OC[C@@]2(CCl)C[C@@H]1NO, C13H18ClN3O4S:

Rotational constants (GHz): 0.275, 0.218, 0.143

40
CS[C@H]1N[C@H]2[C@@H](C(=O)c3ncco3)OC[C@@]2(CCl)C[C@@H]1NO
C 1.1352 1.1124 -2.8557
S 2.3641 -0.0599 -2.2519
C 1.4555 -0.8334 -0.8894
N 1.0840 0.1464 0.1184
C 0.6472 -0.4851 1.3544
C -0.0269 0.5311 2.2916
C 0.4486 1.9686 2.1238
O 1.3072 2.4253 2.8398
C -0.2037 2.8286 1.0986
N -0.8532 2.4706 0.0331
C -1.1772 3.6635 -0.5899
C -0.7025 4.6847 0.1600
O -0.0709 4.1618 1.2422
O -1.4278 0.4131 2.0972
C -1.6894 -0.5787 1.1025
C -0.4912 -1.5196 1.1633
C -0.5651 -2.3799 2.4204
Cl -1.8890 -3.5810 2.3520
C -0.2883 -2.3968 -0.0701
C 0.2391 -1.6657 -1.3018
N 0.6039 -2.6775 -2.2875
O 0.4523 -2.1336 -3.6073
H 0.8641 1.8272 -2.0817
H 0.2540 0.5990 -3.2339
H 1.6097 1.6501 -3.6731
H 2.1965 -1.5138 -0.4586
H 0.3347 0.7278 -0.2477
H 1.5219 -0.9321 1.8316
H 0.2089 0.2944 3.3314
H -1.7243 3.6970 -1.5140
H -0.7292 5.7546 0.0834
H -2.6272 -1.0678 1.3565
H -1.7798 -0.1059 0.1212
H 0.3547 -2.9449 2.5523
H -0.7547 -1.7777 3.3044
H -1.2269 -2.8996 -0.3143
H 0.4321 -3.1838 0.1776
H -0.5284 -0.9990 -1.7112
H -0.1008 -3.4062 -2.2773
H 1.3429 -1.8138 -3.7905

CC[C@H](O)[C@]12[C@H](CS[C@@H](C)[C@H]1C(C)=O)C[C@H](CO)C[C@@H]2N(C)C, C18H33NO3S:

Rotational constants (GHz): 0.292, 0.208, 0.201

56
CC[C@H](O)[C@]12[C@H](CS[C@@H](C)[C@H]1C(C)=O)C[C@H](CO)C[C@@H]2N(C)C
C 0.5993 0.6931 -4.1623
C 0.3723 0.9463 -2.6761
C 0.2653 -0.3545 -1.8879
O -0.8666 -1.0888 -2.3531
C 0.3015 -0.2331 -0.3271
C 1.6759 0.4725 -0.0206
C 2.4466 -0.0783 1.1805
S 2.9496 -1.8044 1.0083
C 1.5724 -2.4533 0.0185
C 1.4773 -3.9484 0.2951
C 0.2521 -1.6932 0.2218
C -0.2729 -1.8226 1.6547
C -1.2085 -2.9802 1.9382
O 0.1406 -1.1490 2.5823
C 1.6553 2.0195 0.1248
C 0.2810 2.6609 0.2576
C 0.3802 4.0155 0.9264
O 1.2239 4.8404 0.1335
C -0.6262 1.7358 1.0464
C -0.9865 0.5307 0.1857
N -1.9598 -0.3746 0.8358
C -2.9859 -0.8569 -0.0711
C -2.5679 0.0972 2.0682
H -0.2020 0.0969 -4.5949
H 0.6583 1.6325 -4.7095
H 1.5331 0.1532 -4.3192
H 1.1852 1.5561 -2.2892
H -0.5448 1.5281 -2.5372
H 1.1242 -0.9688 -2.1677
H -1.5453 -0.4566 -2.6004
H 2.3078 0.2420 -0.8839
H 3.3815 0.4761 1.2622
H 1.8762 0.0390 2.0970
H 1.8456 -2.3398 -1.0308
H 2.4098 -4.4368 0.0138
H 1.3102 -4.1445 1.3521
H 0.6687 -4.3952 -0.2851
H -0.4716 -2.2159 -0.4064
H -1.8857 -2.6929 2.7391
H -1.7714 -3.2889 1.0604
H -0.6232 -3.8294 2.2907
H 2.2054 2.2713 1.0359
H 2.2095 2.4879 -0.6872
H -0.1575 2.8259 -0.7307
H 0.7932 3.8934 1.9343
H -0.6172 4.4575 1.0159
H 1.3255 5.6850 0.5738
H -0.1254 1.4149 1.9629
H -1.5362 2.2661 1.3303
H -1.4863 0.9485 -0.6992
H -3.6508 -1.5297 0.4690
H -3.5952 -0.0360 -0.4804
H -2.5365 -1.4042 -0.8938
H -3.2035 -0.6994 2.4534
H -1.8044 0.3026 2.8135
H -3.1961 0.9865 1.9318